Electron affinities of radicals, computed (isolated molecules, 298.15 K, machine-learned potential, ±2 kJ/mol)

{"radical": "COC(=O)C[C](C(=O)O)C(C)(C)C", "anion": "COC(=O)C[C-](C(=O)O)C(C)(C)C", "electron_affinity_kj_per_mol": 184.5}
{"radical": "C=CC=C(Cl)C(=O)[C](C)C", "anion": "C=CC=C(Cl)C(=O)[C-](C)C", "electron_affinity_kj_per_mol": 188.8}
{"radical": "CN(C)C1=C[N]c2cc(S)ccc21", "anion": "CN(C)c1c[n-]c2cc(S)ccc12", "electron_affinity_kj_per_mol": 204.0}
{"radical": "CN(C)c1c[nH]c2cc([S])ccc12", "anion": "CN(C)c1c[nH]c2cc([S-])ccc12", "electron_affinity_kj_per_mol": 209.0}
{"radical": "COC(=O)[CH]C(C(=O)O)C(C)(C)C", "anion": "COC(=O)[CH-]C(C(=O)O)C(C)(C)C", "electron_affinity_kj_per_mol": 247.7}
{"radical": "[CH2]S(=O)(=O)c1cc(C=O)oc1C1CC1", "anion": "[CH2-]S(=O)(=O)c1cc(C=O)oc1C1CC1", "electron_affinity_kj_per_mol": 256.6}
{"radical": "[O]C1CCCC(O)O1", "anion": "[O-]C1CCCC(O)O1", "electron_affinity_kj_per_mol": 276.3}
{"radical": "COC(=O)CC(C([O])=O)C(C)(C)C", "anion": "COC(=O)CC(C(=O)[O-])C(C)(C)C", "electron_affinity_kj_per_mol": 345.8}
{"radical": "[O]C(=O)C=COC(F)(F)F", "anion": "O=C([O-])C=COC(F)(F)F", "electron_affinity_kj_per_mol": 369.6}